Proton affinities of C=CC(CC)CC(C=C)c1ccc(N)cc1, computed (gas phase, 298.15 K, ±0.6 kcal/mol)

ion formed: atom, proton affinity (kcal/mol)
- C=CC(CC)CC(C=C)c1ccc([NH3+])cc1: N, 213.5